Calculated positions (Å) and forces (eV/Å, ±0.009), one bond to hydrogen stretched or pressed. Atoms in the order of the SMILES, hydrogens last

molecule                      bond    relaxed length (Å)  length (Å)  force on H, away from its neighbour (eV/Å)  energy above the relaxed shape (eV)
CC#C/C=C/C(=O)OCCF            C1–H12  1.089               0.958       6.456                                       0.372
NC[C@H](C=O)/C=C/CCl          C8–H18  1.085               0.955       6.566                                       0.378
C#C[C@H]1C(=O)NC(=O)[C@H]1CC  N6–H14  1.006               0.884       8.319                                       0.445

## CC#C/C=C/C(=O)OCCF

atom  x (Å)   y (Å)   z (Å)   Fx (eV/Å)  Fy (eV/Å)  Fz (eV/Å)
C1    4.437   -2.338  1.495   0.651      4.222      -4.422
C2    3.130   -1.948  0.980   0.011      0.066      -0.066
C3    2.047   -1.614  0.559   -0.028     0.006      -0.009
C4    0.772   -1.255  0.049   -0.003     -0.020     0.007
C5    0.135   -0.120  0.370   0.001      0.019      0.006
C6    -1.191  0.159   -0.211  -0.053     -0.011     -0.045
O7    -1.792  -0.558  -0.976  0.034      0.034      0.039
O8    -1.661  1.342   0.229   0.020      -0.020     0.001
C9    -2.946  1.716   -0.279  0.005      0.006      0.004
C10   -2.851  2.310   -1.657  0.022      -0.022     -0.011
F11   -2.169  3.514   -1.606  -0.006     -0.004     -0.001
H12   4.342   -2.993  2.187   -0.650     -4.420     4.661
H13   4.960   -1.479  1.909   0.006      0.057      -0.089
H14   5.050   -2.765  0.704   0.014      0.072      -0.077
H15   0.286   -1.939  -0.637  0.003      0.003      0.001
H16   0.556   0.610   1.044   -0.001     -0.008     -0.004
H17   -3.323  2.454   0.423   -0.005     -0.006     -0.008
H18   -3.600  0.846   -0.303  -0.001     0.005      0.000
H19   -3.852  2.504   -2.041  -0.012     0.002      -0.005
H20   -2.319  1.645   -2.336  -0.009     0.020      0.019

## NC[C@H](C=O)/C=C/CCl

atom  x (Å)   y (Å)   z (Å)   Fx (eV/Å)  Fy (eV/Å)  Fz (eV/Å)
N1    1.028   2.261   0.335   0.007      0.016      0.000
C2    -0.284  1.963   -0.232  0.008      0.011      -0.018
C3    -0.751  0.577   0.201   0.017      -0.029     -0.001
C4    -0.975  0.509   1.700   -0.008     -0.020     -0.007
O5    -0.849  1.444   2.451   0.002      0.014      0.014
C6    0.196   -0.516  -0.205  0.023      0.014      0.000
C7    -0.189  -1.678  -0.733  -0.123     -0.039     -0.038
C8    0.774   -2.745  -1.113  -6.013     -1.727     -1.138
Cl9   0.481   -4.230  -0.142  -0.009     -0.023     0.008
H10   0.920   2.504   1.311   -0.001     -0.001     -0.015
H11   1.435   3.061   -0.129  -0.009     -0.017     0.010
H12   -0.198  1.971   -1.319  -0.004     0.000      0.018
H13   -1.053  2.690   0.048   -0.005     0.004      -0.002
H14   -1.731  0.365   -0.243  0.005      0.001      0.002
H15   -1.276  -0.484  2.079   0.002      0.005      -0.002
H16   1.246   -0.315  -0.026  -0.008     0.003      0.002
H17   -1.239  -1.887  -0.909  0.004      0.021      0.006
H18   1.676   -2.479  -0.949  6.206      1.789      1.185
H19   0.663   -3.047  -2.150  -0.095     -0.021     -0.023

## C#C[C@H]1C(=O)NC(=O)[C@H]1CC

atom  x (Å)   y (Å)   z (Å)   Fx (eV/Å)  Fy (eV/Å)  Fz (eV/Å)
C1    1.399   2.068   1.234   -0.076     -0.037     -0.066
C2    0.554   1.585   0.523   0.062      0.032      0.062
C3    -0.447  0.995   -0.360  0.011      0.009      -0.020
C4    -0.119  1.415   -1.802  -0.022     -0.061     0.132
O5    -0.270  2.497   -2.298  0.007      0.001      -0.029
N6    0.415   0.305   -2.426  -3.079     -0.251     7.512
C7    0.368   -0.860  -1.675  -0.048     0.005      0.082
O8    0.831   -1.917  -2.012  0.002      0.030      -0.009
C9    -0.412  -0.551  -0.406  0.010      0.003      0.031
C10   0.121   -1.282  0.814   -0.010     -0.016     -0.031
C11   -0.789  -1.115  2.022   0.020      -0.008     0.003
H12   2.136   2.506   1.861   0.013      0.006      0.010
H13   -1.430  1.384   -0.102  -0.016     0.003      0.003
H14   0.750   0.334   -3.244  3.147      0.268      -7.696
H15   -1.430  -0.898  -0.607  -0.014     -0.006     -0.006
H16   0.220   -2.334  0.550   -0.004     0.005      0.005
H17   1.121   -0.914  1.042   0.018      0.007      0.010
H18   -0.877  -0.067  2.306   -0.008     0.014      0.006
H19   -0.397  -1.657  2.880   0.002      -0.004     0.006
H20   -1.788  -1.498  1.813   -0.014     0.001      -0.006